## Vibrations of CCN1C[C@H](C(N)=O)CC1=O, C7H12N2O2 (computed, gas phase, harmonic)

Harmonic vibrations (cm^-1): 23, 45, 65, 121, 147, 179, 188, 226, 288, 315, 347, 382, 503, 551, 590, 618, 628, 655, 767, 777, 804, 868, 932, 964, 997, 1056, 1062, 1091, 1108, 1114, 1166, 1192, 1241, 1272, 1278, 1280, 1321, 1334, 1363, 1398, 1420, 1441, 1469, 1475, 1498, 1503, 1512, 1542, 1629, 1768, 1770, 3025, 3031, 3044, 3060, 3068, 3093, 3107, 3125, 3132, 3142, 3609, 3753
Zero-point energy: 5.298 eV
Entropy at 298.15 K (vibrations below 60 cm^-1 counted as 60): 446.9 J/(mol K)
Rotational constants (GHz): 2.041, 0.651, 0.560